Reaction energies, computed (isolated molecules, 298.15 K, ±0.7 kcal/mol)

reaction: type | reaction enthalpy (kcal/mol) | ΔG (kcal/mol)
- [N-]=[N+]=NC(=O)CC(=O)CC(N)=O + C#C (acetylene) → NC(=O)CC(=O)CC(=O)n1ccnn1: addition of acetylene to the azide | -61.1 | -47.9
- [N-]=[N+]=NC(=O)CC(=O)CC(N)=O + C (methane) → CCC(N)=O + [N-]=[N+]=NC(=O)CC=O: exchange of groups with methane | 10.4 | 6.5